Calculated electron affinities of radicals (gas phase, 298.15 K, ±1.9 kJ/mol)

radical	anion	electron affinity (kJ/mol)
CC#C[C](C)C(=O)O	CC#C[C-](C)C(=O)O	170.5
CC#CC(C)C([O])=O	CC#CC(C)C(=O)[O-]	336.9